Conformers, calculated (isolated molecules, atoms numbered as in the SMILES, hydrogens last, machine-learned potential, ±0.4 kJ/mol):

**CS/C=C/N(C)CCC#N**

conformer: shape, ΔE (kJ/mol)
1: C1-S2-C3-C4 114°; C3-C4-N5-C6 166°; C4-N5-C7-C8 73°; N5-C7-C8-C9 68°, 0.0
2: C1-S2-C3-C4 109°; C3-C4-N5-C6 -169°; C4-N5-C7-C8 83°; N5-C7-C8-C9 63°, 0.8
3: C1-S2-C3-C4 -107°; C3-C4-N5-C6 165°; C4-N5-C7-C8 73°; N5-C7-C8-C9 69°, 1.0
4: C1-S2-C3-C4 -115°; C3-C4-N5-C6 152°; C4-N5-C7-C8 -82°; N5-C7-C8-C9 176°, 3.1

**CS/C=C/N(C)CCc1ccccc1**

1: C1-S2-C3-C4 -114°; C3-C4-N5-C6 -4°; C4-N5-C7-C8 68°; N5-C7-C8-C9 58°; C7-C8-C9-C10 77°, 0.0
2: C1-S2-C3-C4 -107°; C3-C4-N5-C6 3°; C4-N5-C7-C8 -68°; N5-C7-C8-C9 -58°; C7-C8-C9-C10 101°, 0.1
3: C1-S2-C3-C4 108°; C3-C4-N5-C6 -6°; C4-N5-C7-C8 78°; N5-C7-C8-C9 -179°; C7-C8-C9-C10 92°, 1.6
4: C1-S2-C3-C4 110°; C3-C4-N5-C6 -7°; C4-N5-C7-C8 76°; N5-C7-C8-C9 -179°; C7-C8-C9-C10 -93°, 1.7

**CS/C=C\N(C)CN(C)C**

1: C1-S2-C3-C4 124°; C3-C4-N5-C6 -5°; C4-N5-C7-N8 98°; N5-C7-N8-C9 171°, 0.0
2: C1-S2-C3-C4 100°; C3-C4-N5-C6 4°; C4-N5-C7-N8 -101°; N5-C7-N8-C9 -171°, 0.1
3: C1-S2-C3-C4 -115°; C3-C4-N5-C6 12°; C4-N5-C7-N8 92°; N5-C7-N8-C9 64°, 2.6
4: C1-S2-C3-C4 120°; C3-C4-N5-C6 8°; C4-N5-C7-N8 91°; N5-C7-N8-C9 63°, 2.7
5: C1-S2-C3-C4 87°; C3-C4-N5-C6 12°; C4-N5-C7-N8 91°; N5-C7-N8-C9 63°, 2.9

**CS/C=C/N(C)C[SiH3]**

1: C1-S2-C3-C4 116°; C3-C4-N5-C6 8°; C4-N5-C7-Si8 -77°, 0.0
2: C1-S2-C3-C4 -108°; C3-C4-N5-C6 7°; C4-N5-C7-Si8 -79°, 0.8
3: C1-S2-C3-C4 -105°; C3-C4-N5-C6 161°; C4-N5-C7-Si8 76°, 0.9
4: C1-S2-C3-C4 108°; C3-C4-N5-C6 -9°; C4-N5-C7-Si8 -141°, 0.9

**CSCN(C)/C=C/B(O)O**

1: C1-S2-C3-N4 -66°; S2-C3-N4-C5 -63°; C3-N4-C6-C7 -162°; C6-C7-B8-O9 0°; C7-B8-O9-H21 -180°, 0.0
2: C1-S2-C3-N4 66°; S2-C3-N4-C5 63°; C3-N4-C6-C7 161°; C6-C7-B8-O9 -5°; C7-B8-O9-H21 -3°, 7.4
3: C1-S2-C3-N4 -96°; S2-C3-N4-C5 73°; C3-N4-C6-C7 -5°; C6-C7-B8-O9 3°; C7-B8-O9-H21 -179°, 11.6
4: C1-S2-C3-N4 -66°; S2-C3-N4-C5 -64°; C3-N4-C6-C7 -162°; C6-C7-B8-O9 179°; C7-B8-O9-H21 180°, 12.1

**CSCN(C)/C=C\B(O)O**

1: C1-S2-C3-N4 57°; S2-C3-N4-C5 66°; C3-N4-C6-C7 161°; C6-C7-B8-O9 -23°; C7-B8-O9-H21 -176°, 0.0
2: C1-S2-C3-N4 178°; S2-C3-N4-C5 71°; C3-N4-C6-C7 -4°; C6-C7-B8-O9 35°; C7-B8-O9-H21 3°, 1.1
3: C1-S2-C3-N4 176°; S2-C3-N4-C5 71°; C3-N4-C6-C7 -7°; C6-C7-B8-O9 45°; C7-B8-O9-H21 1°, 6.8